**Geometry and vibrations (calculated, gas phase, Å, at the energy minimum)**

CN(C)[C@H]1C[C@H](O)c2ccncc2[C@H](Oc2cscc2Br)C1, C16H19BrN2O2S

41
C16H19BrN2O2S
C -0.526 1.204 0.050
H -1.922 -0.273 -0.618
N 1.782 3.969 -0.972
C -1.726 0.745 2.031
H -1.254 -3.368 -2.801
C 0.726 3.228 -0.636
C 2.965 3.355 -0.953
C -0.598 -2.573 -2.449
O -0.490 0.881 1.469
H 3.823 3.959 -1.219
H -0.750 0.237 -1.826
C 2.020 1.245 -0.275
C 2.226 -0.208 0.089
S -3.867 -0.208 3.031
C -0.869 -0.033 -0.773
C 1.420 -1.178 -0.783
C -0.344 -3.694 -0.363
C -0.065 -1.284 -0.432
H -2.022 -1.429 1.989
H 0.425 -2.816 -2.767
C -2.489 1.858 2.500
H 4.115 1.580 -0.608
O 2.035 -0.442 1.475
H 0.695 -3.991 -0.568
C -3.673 1.492 3.064
H 1.203 -0.029 1.739
H 3.281 -0.424 -0.085
N -0.736 -2.455 -1.008
H -0.992 -4.497 -0.714
H -0.231 3.738 -0.642
C 3.126 2.018 -0.612
C 0.772 1.879 -0.288
H -0.465 -3.603 0.716
H -0.902 -1.649 -2.937
H 1.549 -0.892 -1.830
H -0.126 -1.428 0.648
C -2.364 -0.443 2.253
H -1.321 1.939 -0.092
H -4.421 2.130 3.500
H 1.873 -2.163 -0.656
Br -1.882 3.622 2.355

Harmonic vibrations (cm^-1): 16, 30, 49, 62, 74, 82, 111, 126, 153, 169, 190, 206, 234, 244, 257, 267, 276, 288, 310, 320, 351, 356, 378, 428, 457, 470, 475, 512, 513, 532, 540, 582, 619, 632, 658, 668, 701, 725, 746, 768, 796, 804, 847, 857, 865, 877, 888, 896, 907, 948, 953, 982, 998, 1035, 1051, 1065, 1070, 1088, 1100, 1110, 1121, 1139, 1166, 1180, 1188, 1198, 1208, 1220, 1226, 1258, 1273, 1283, 1299, 1301, 1316, 1337, 1350, 1370, 1393, 1395, 1408, 1409, 1431, 1446, 1453, 1467, 1470, 1473, 1477, 1488, 1492, 1504, 1513, 1526, 1530, 1565, 1612, 1642, 2954, 2960, 3030, 3037, 3049, 3062, 3066, 3069, 3078, 3085, 3092, 3116, 3127, 3156, 3173, 3192, 3253, 3263, 3727
Zero-point energy: 9.009 eV
Entropy at 298.15 K (vibrations below 60 cm^-1 counted as 60): 620.0 J/(mol K)
Rotational constants (GHz): 0.253, 0.189, 0.121

CN(C)[C@H]1C[C@@H](O)c2ccncc2[C@@H](Oc2cscc2Br)C1, C16H19BrN2O2S

41
C16H19BrN2O2S
H 0.859 0.513 -4.945
C -3.023 -0.443 1.832
C -2.833 0.757 1.201
H -0.308 -0.510 -4.104
C 1.646 -0.285 3.688
N 0.758 0.710 3.670
H -0.243 1.233 -3.767
S -4.539 -0.491 2.632
O 2.166 -2.954 0.681
C 0.361 0.342 -3.991
H 2.569 -1.957 2.701
C -0.749 0.211 0.239
Br -3.990 3.353 0.641
H 0.778 1.473 -0.585
H 2.275 -1.868 -1.595
H 0.305 -2.375 0.011
H -2.344 -1.273 1.908
C 0.107 -0.011 1.463
C 0.064 0.729 -0.943
H 2.241 -0.375 4.587
H 2.351 -3.488 -0.093
H -1.237 -0.729 -0.050
H 2.615 -0.490 -0.554
C 1.833 -1.172 2.636
C 1.268 -1.927 0.294
C -3.943 1.636 1.381
O -1.773 1.174 0.474
C 2.287 1.163 -2.858
H -0.636 1.232 -1.612
C -4.938 1.094 2.133
H 2.804 1.297 -3.807
H 3.036 0.956 -2.096
H 1.790 2.111 -2.608
H -5.875 1.547 2.407
C 1.821 -1.151 -0.906
C 1.057 -1.035 1.491
H 0.004 -1.120 -1.996
N 1.363 0.048 -2.983
C 0.772 -0.389 -1.715
H -0.708 1.637 2.568
C 0.010 0.828 2.571

Harmonic vibrations (cm^-1): 20, 33, 42, 56, 66, 92, 120, 143, 146, 168, 183, 195, 227, 250, 254, 266, 271, 283, 304, 313, 334, 347, 372, 376, 396, 449, 452, 470, 497, 532, 542, 578, 603, 634, 638, 647, 664, 707, 756, 776, 782, 787, 812, 862, 867, 875, 903, 911, 918, 960, 1002, 1020, 1029, 1050, 1059, 1074, 1077, 1091, 1104, 1121, 1129, 1142, 1175, 1186, 1189, 1197, 1205, 1218, 1224, 1225, 1254, 1272, 1280, 1299, 1309, 1335, 1337, 1368, 1378, 1385, 1394, 1413, 1428, 1438, 1447, 1449, 1474, 1478, 1486, 1490, 1495, 1506, 1514, 1526, 1527, 1578, 1612, 1642, 2957, 2965, 2966, 2983, 3001, 3034, 3049, 3072, 3082, 3090, 3104, 3119, 3132, 3175, 3190, 3232, 3258, 3264, 3849
Zero-point energy: 8.991 eV
Entropy at 298.15 K (vibrations below 60 cm^-1 counted as 60): 625.6 J/(mol K)
Rotational constants (GHz): 0.275, 0.138, 0.109